# Torsional profiles, computed (gas phase, the rest relaxed at each angle, atoms numbered as in the SMILES, hydrogens last, machine-learned potential, ±0.1 kcal/mol)

## CC(=N)OCF

| C2-O4-C5-F6 angle (degrees) | torsional energy (kcal/mol) |
| --- | --- |
| 0 | 8.4 |
| 30 | 4.3 |
| 60 | 0.4 |
| 90 | 0.5 |
| 120 | 2.9 |
| 150 | 4.2 |
| 180 | 4.2 |
| 210 | 4.2 |
| 240 | 2.9 |
| 270 | 0.5 |
| 300 | 0.4 |
| 330 | 4.3 |

## CC(C)c1ccon1

| C1-C2-C4-C5 angle (degrees) | torsional energy (kcal/mol) |
| --- | --- |
| 0 | 1.1 |
| 30 | 0.6 |
| 60 | 0.0 |
| 90 | 0.5 |
| 120 | 1.0 |
| 150 | 0.7 |
| 180 | 0.4 |
| 210 | 0.7 |
| 240 | 1.0 |
| 270 | 0.5 |
| 300 | 0.0 |
| 330 | 0.6 |

## COC(=N)C[SiH3]

| O2-C3-C5-Si6 angle (degrees) | torsional energy (kcal/mol) |
| --- | --- |
| 0 | 1.4 |
| 30 | 0.7 |
| 60 | 0.0 |
| 90 | 0.0 |
| 120 | 0.6 |
| 150 | 1.4 |
| 180 | 1.8 |
| 210 | 1.4 |
| 240 | 0.6 |
| 270 | 0.0 |
| 300 | 0.0 |
| 330 | 0.7 |

## C=Cc1cccc([Si](C)(C)C)c1

| C6-C7-Si8-C9 angle (degrees) | torsional energy (kcal/mol) |
| --- | --- |
| 0 | 0.0 |
| 30 | 0.1 |
| 60 | 0.0 |
| 90 | 0.1 |
| 120 | 0.0 |
| 150 | 0.1 |
| 180 | 0.0 |
| 210 | 0.1 |
| 240 | 0.0 |
| 270 | 0.1 |
| 300 | 0.0 |
| 330 | 0.1 |

## Cc1ccc(C[P@@H]F)cc1

| C5-C6-P7-F8 angle (degrees) | torsional energy (kcal/mol) |
| --- | --- |
| 0 | 4.4 |
| 30 | 4.1 |
| 60 | 1.4 |
| 90 | 1.3 |
| 120 | 3.5 |
| 150 | 3.1 |
| 180 | 0.5 |
| 210 | 0.5 |
| 240 | 2.7 |
| 270 | 2.5 |
| 300 | 0.7 |
| 330 | 1.6 |

## CCC1=NCCO1

| C1-C2-C3-N4 angle (degrees) | torsional energy (kcal/mol) |
| --- | --- |
| 0 | 0.0 |
| 30 | 0.6 |
| 60 | 1.4 |
| 90 | 0.8 |
| 120 | 0.4 |
| 150 | 1.2 |
| 180 | 2.2 |
| 210 | 1.2 |
| 240 | 0.4 |
| 270 | 0.8 |
| 300 | 1.4 |
| 330 | 0.6 |